Reaction energies (calculated, isolated molecules, 298.15 K, machine-learned potential, ±0.03 eV):

{"reaction": "C=CCC=NCOC(C)=O + chlorine (ClCl) -> C=CCC=NCOC(=O)CCl + hydrogen chloride (Cl)", "heat_of_reaction_ev": -0.971, "gibbs_energy_of_reaction_ev": -0.929}
{"reaction": "C=CCC=NCOC(C)=O + hydrogen ([H][H]) -> CCCC=NCOC(C)=O", "heat_of_reaction_ev": -1.333, "gibbs_energy_of_reaction_ev": -0.966}
{"reaction": "C=CCC=NCOC(C)=O + water (O) -> C=CCC=NCO + acetic acid (CC(=O)O)", "heat_of_reaction_ev": 0.133, "gibbs_energy_of_reaction_ev": 0.031}
{"reaction": "C=CCC=NCOC(C)=O + water (O) -> CC(=O)OCN=CCCCO", "heat_of_reaction_ev": -0.501, "gibbs_energy_of_reaction_ev": 0.007}
{"reaction": "C=CCC=NCOC(C)=O + hydrogen bromide (Br) -> CC(=O)OCN=CCC(C)Br", "heat_of_reaction_ev": -0.846, "gibbs_energy_of_reaction_ev": -0.370}
{"reaction": "C=CCC=NCOC(C)=O + hydrogen chloride (Cl) -> CC(=O)OCN=CCCCCl", "heat_of_reaction_ev": -0.655, "gibbs_energy_of_reaction_ev": -0.196}
{"reaction": "C=CCC=NCOC(C)=O + water (O) -> CC(=O)OCN=CCC(C)O", "heat_of_reaction_ev": -0.656, "gibbs_energy_of_reaction_ev": -0.167}
{"reaction": "C=CCC=NCOC(C)=O + hydrogen chloride (Cl) -> CC(=O)OCN=CCC(C)Cl", "heat_of_reaction_ev": -0.772, "gibbs_energy_of_reaction_ev": -0.305}